Geometry, computed (isolated molecules, Å, at the energy minimum)

CS(=O)(=O)c1ccc2c(S(N)(=O)=O)cc3nncnc3c2c1, C12H10N4O4S2:

32
C12H10N4O4S2
C 1.7823 3.4458 -2.4297
S 0.3400 2.5446 -2.9068
O -0.7440 3.4748 -3.0165
O 0.6958 1.6934 -4.0014
C 0.0222 1.5186 -1.5007
C -0.8159 1.9888 -0.4810
C -1.0682 1.1975 0.6179
C -0.4940 -0.0855 0.7275
C -0.7375 -0.9725 1.8505
S -1.8066 -0.5133 3.1902
N -3.2689 -0.4192 2.4544
O -1.4770 0.8113 3.6048
O -1.8110 -1.6041 4.1066
C -0.1595 -2.1955 1.9405
C 0.7145 -2.6486 0.9039
N 1.2723 -3.8711 1.0327
N 2.0699 -4.2948 0.0853
C 2.2925 -3.4830 -0.9719
N 1.7904 -2.2804 -1.1772
C 0.9700 -1.8401 -0.2117
C 0.3547 -0.5364 -0.3101
C 0.6044 0.2740 -1.4285
H 2.5983 2.7472 -2.2677
H 1.5644 4.0188 -1.5329
H 2.0060 4.1097 -3.2621
H -1.2704 2.9646 -0.5764
H -1.6974 1.5741 1.4070
H -3.7404 0.4427 2.6890
H -3.8350 -1.2380 2.6253
H -0.3476 -2.8441 2.7835
H 2.9598 -3.8850 -1.7204
H 1.2359 -0.0942 -2.2243

Rotational constants (GHz): 0.328, 0.177, 0.121

C=C[C@@H](N/C=C\C#N)c1cccs1, C10H10N2S:

23
C10H10N2S
C 0.3723 -2.5216 0.6201
C 0.8684 -1.7541 -0.3467
C 0.1454 -0.5917 -0.9814
N -1.2224 -0.4183 -0.5121
C -1.5067 0.1557 0.6870
C -2.6665 0.0007 1.3663
C -3.6609 -0.8777 0.8621
N -4.4148 -1.6227 0.3872
C 0.9318 0.6821 -0.8250
C 1.9928 0.9327 0.0011
C 2.4750 2.2668 -0.1083
C 1.7658 3.0005 -1.0141
S 0.5147 2.0818 -1.7350
H -0.6096 -2.3506 1.0391
H 0.9439 -3.3486 1.0143
H 1.8558 -1.9535 -0.7475
H 0.0661 -0.8031 -2.0517
H -1.8845 -1.1056 -0.8411
H -0.7370 0.8068 1.0780
H -2.8502 0.5408 2.2787
H 2.4083 0.1889 0.6639
H 3.3041 2.6600 0.4585
H 1.9084 4.0307 -1.2933

Rotational constants (GHz): 1.258, 0.427, 0.366

O=C1O[C@@H]([N+](=O)[O-])C[C@@H]1S, C4H5NO4S:

15
C4H5NO4S
O 0.7912 -1.1771 -2.2331
C 0.5044 -0.5576 -1.2631
O 0.2898 0.8037 -1.3014
C -0.1102 1.2707 -0.0555
N -1.6260 1.3621 -0.0199
O -2.2516 0.5055 -0.6168
O -2.0876 2.2572 0.6657
C 0.3307 0.2398 0.9803
C 0.3241 -1.0475 0.1644
S 1.6381 -2.1805 0.6632
H 0.2408 2.2828 0.1013
H -0.3214 0.2238 1.8485
H 1.3427 0.4841 1.3000
H -0.6444 -1.5424 0.2149
H 1.5796 -2.9246 -0.4484

Rotational constants (GHz): 2.272, 0.785, 0.676

O=C(CN1CCCCC1)c1ccccc1, C13H17NO:

32
C13H17NO
O -2.1961 0.3764 2.2265
C -1.6781 -0.0864 1.2291
C -0.5057 -1.0458 1.3636
N 0.6770 -0.5928 0.6530
C 1.7164 -1.6146 0.7087
C 2.9339 -1.1935 -0.0966
C 3.4703 0.1419 0.4022
C 2.3542 1.1780 0.4173
C 1.1622 0.6674 1.2081
C -2.1998 0.2479 -0.1288
C -1.7246 -0.3728 -1.2851
C -2.2737 -0.0539 -2.5220
C -3.2905 0.8898 -2.6113
C -3.7635 1.5163 -1.4607
C -3.2228 1.1945 -0.2251
H -0.8055 -2.0137 0.9524
H -0.3281 -1.1727 2.4405
H 1.3000 -2.5429 0.3135
H 2.0140 -1.8071 1.7548
H 3.6986 -1.9682 -0.0280
H 2.6457 -1.1053 -1.1463
H 4.3008 0.4788 -0.2186
H 3.8586 0.0174 1.4173
H 2.0299 1.3865 -0.6045
H 2.7013 2.1160 0.8523
H 0.3511 1.3960 1.1783
H 1.4445 0.5371 2.2677
H -0.9158 -1.0842 -1.2204
H -1.9045 -0.5378 -3.4151
H -3.7144 1.1382 -3.5742
H -4.5541 2.2498 -1.5301
H -3.5813 1.6597 0.6817

Rotational constants (GHz): 1.082, 0.357, 0.318

ClC[C@@H](Br)c1ccc(Cl)cc1, C8H7BrCl2:

18
C8H7BrCl2
Cl 0.6227 -1.1469 2.8165
C 0.6684 0.5967 2.4375
C -0.4132 0.9225 1.4290
Br -0.3809 2.8786 1.2128
C -0.2661 0.2497 0.1011
C -1.3310 -0.4758 -0.4226
C -1.2158 -1.1338 -1.6422
C -0.0183 -1.0577 -2.3363
Cl 0.1439 -1.8766 -3.8509
C 1.0576 -0.3326 -1.8357
C 0.9263 0.3197 -0.6196
H 0.5066 1.1353 3.3649
H 1.6571 0.8227 2.0504
H -1.3903 0.7126 1.8539
H -2.2610 -0.5345 0.1271
H -2.0417 -1.6973 -2.0496
H 1.9783 -0.2811 -2.3969
H 1.7574 0.8985 -0.2394

Rotational constants (GHz): 0.863, 0.308, 0.249

C#CN1CC[C@@H](NCc2cc(S)cnc2C)C1, C13H17N3S:

34
C13H17N3S
C -2.4264 -2.3899 1.6222
C -1.2456 -2.1225 1.6770
N 0.0530 -1.8410 1.7203
C 1.0471 -2.7438 1.1409
C 2.3350 -1.9466 1.3041
C 1.8827 -0.5032 1.0881
N 1.6970 -0.2817 -0.3408
C 1.2968 1.0706 -0.7102
C -0.1640 1.1990 -1.0840
C -0.9848 0.0889 -1.1943
C -2.3228 0.2609 -1.5418
S -3.4349 -1.0977 -1.7298
C -2.7725 1.5531 -1.7838
N -1.9848 2.6293 -1.7138
C -0.7068 2.4634 -1.3667
C 0.1340 3.7040 -1.2921
C 0.5471 -0.4665 1.8281
H -3.4476 -2.6567 1.7299
H 0.8326 -2.9383 0.0873
H 1.0613 -3.6896 1.6798
H 3.1078 -2.2511 0.5999
H 2.7236 -2.0610 2.3159
H 2.5803 0.2193 1.5303
H 2.5513 -0.5254 -0.8195
H 1.5241 1.7796 0.0964
H 1.8960 1.3935 -1.5648
H -0.5783 -0.8956 -1.0095
H -2.9751 -1.7878 -0.6739
H -3.8087 1.7300 -2.0433
H 1.0132 3.6299 -1.9341
H 0.4906 3.8810 -0.2756
H -0.4622 4.5551 -1.6064
H 0.6999 -0.1963 2.8754
H -0.1589 0.2372 1.3887

Rotational constants (GHz): 0.536, 0.360, 0.241